**Calculated bond strengths (gas phase, 298.15 K, some bonds left out, from a machine-learned potential, ±0.019 eV)**

O=C(C[N+](=O)[O-])C(F)F

bond: radicals formed; bond dissociation enthalpy (eV)
C-N: [CH2]C(=O)C(F)F + O=[N+][O-]; 2.064
C-C: O=[C]C(F)F + [CH2][N+](=O)[O-]; 3.495
C-C: O=[C]C[N+](=O)[O-] + F[CH]F; 3.518
C-H: O=C(C[N+](=O)[O-])[C](F)F + [H]; 4.030
C-H: O=C([CH][N+](=O)[O-])C(F)F + [H]; 4.177
C-F: O=C([CH]F)C[N+](=O)[O-] + [F]; 4.613

O=C(C[SiH3])CCl

C-Cl: [CH2]C(=O)C[SiH3] + [Cl]; 3.301
C-C: O=[C]C[SiH3] + [CH2]Cl; 3.442
C-Si: [CH2]C(=O)CCl + [SiH3]; 3.526
C-C: O=[C]CCl + [CH2][SiH3]; 3.595
C-H: O=C([CH]Cl)C[SiH3] + [H]; 3.870
Si-H: O=C(C[SiH2])CCl + [H]; 3.985
C-H: O=C([CH][SiH3])CCl + [H]; 4.073

O=C(C[SiH3])[N+](=O)[O-]

C-N: O=[C]C[SiH3] + O=[N+][O-]; 2.223
C-Si: [CH2]C(=O)[N+](=O)[O-] + [SiH3]; 3.572
Si-H: O=C(C[SiH2])[N+](=O)[O-] + [H]; 4.002
C-H: O=C([CH][SiH3])[N+](=O)[O-] + [H]; 4.125

O=C(Cl)CC1CC1

C-C: O=[C]Cl + [CH2]C1CC1; 3.658
C-Cl: O=[C]CC1CC1 + [Cl]; 3.674
C-H: O=C(Cl)[CH]C1CC1 + [H]; 3.856
C-C: [CH2]C(=O)Cl + [CH]1CC1; 4.103
C-H: O=C(Cl)C[C]1CC1 + [H]; 4.676
C-H: O=C(Cl)CC1[CH]C1 + [H]; 4.727

O=C(Cl)CC1CCC1

C-Cl: O=[C]CC1CCC1 + [Cl]; 3.675
C-C: O=[C]Cl + [CH2]C1CCC1; 3.764
C-C: [CH2]C(=O)Cl + [CH]1CCC1; 3.774
C-H: O=C(Cl)[CH]C1CCC1 + [H]; 4.000
C-H: O=C(Cl)C[C]1CCC1 + [H]; 4.273
C-H: O=C(Cl)CC1C[CH]C1 + [H]; 4.343
C-H: O=C(Cl)CC1[CH]CC1 + [H]; 4.355

O=C(Cl)CCCO

C-Cl: O=[C]CCCO + [Cl]; 3.679
C-C: [CH2]C(=O)Cl + [CH2]CO; 3.763
C-C: [CH2]CC(=O)Cl + [CH2]O; 3.802
C-C: O=[C]Cl + [CH2]CCO; 3.831
C-H: O=C(Cl)[CH]CCO + [H]; 4.066
C-H: O=C(Cl)CC[CH]O + [H]; 4.089
C-O: [CH2]CCC(=O)Cl + [OH]; 4.121
C-H: O=C(Cl)C[CH]CO + [H]; 4.362
O-H: [O]CCCC(=O)Cl + [H]; 4.562

O=C(Cl)CO

C-H: O=C(Cl)[CH]O + [H]; 3.568
C-C: O=[C]Cl + [CH2]O; 3.608
C-Cl: O=[C]CO + [Cl]; 3.679
C-O: [CH2]C(=O)Cl + [OH]; 3.871
O-H: [O]CC(=O)Cl + [H]; 4.716

O=C(Cl)C[N+](=O)[O-]

C-N: [CH2]C(=O)Cl + O=[N+][O-]; 2.122
C-C: O=[C]Cl + [CH2][N+](=O)[O-]; 3.434
C-Cl: O=[C]C[N+](=O)[O-] + [Cl]; 3.571
C-H: O=C(Cl)[CH][N+](=O)[O-] + [H]; 4.281